## Enthalpies of isomers of C11H11BrO (calculated, isolated molecules, 298.15 K, ±1 kJ/mol)

{"isomer": "O=C(/C=C/Cc1ccccc1)CBr", "enthalpy_above_the_lowest_of_these_kj_per_mol": 0}
{"isomer": "O=C(/C=C\\Cc1ccccc1)CBr", "enthalpy_above_the_lowest_of_these_kj_per_mol": 9}